## Conformers (computed, gas phase, atoms numbered as in the SMILES, hydrogens last, from a machine-learned potential, ±0.4 kJ/mol)

### N#Cc1ccc([C@H](O)[C@@H](O)CC(F)F)cc1

conformer	shape	ΔE (kJ/mol)
1	C5-C6-C7-O8 -142°; C6-C7-O8-H20 68°; C6-C7-C9-O10 177°; C7-C9-O10-H22 -47°; C7-C9-C11-C12 -71°; hydrogen bond O10-H···O8 2.16 Å	0.0
2	C5-C6-C7-O8 -138°; C6-C7-O8-H20 -165°; C6-C7-C9-O10 174°; C7-C9-O10-H22 -178°; C7-C9-C11-C12 168°; hydrogen bond O8-H···O10 2.10 Å	3.1
3	C5-C6-C7-O8 -167°; C6-C7-O8-H20 -85°; C6-C7-C9-O10 71°; C7-C9-O10-H22 -73°; C7-C9-C11-C12 180°; hydrogen bond O8-H···O10 2.20 Å	3.6
4	C5-C6-C7-O8 -159°; C6-C7-O8-H20 63°; C6-C7-C9-O10 -67°; C7-C9-O10-H22 172°; C7-C9-C11-C12 163°	7.8

### CO/C=C/C=C/C=C/C(C)=O

conformer	shape	ΔE (kJ/mol)
1	C1-O2-C3-C4 0°; C3-C4-C5-C6 -180°; C5-C6-C7-C8 180°; C7-C8-C9-C10 0°	0.0
2	C1-O2-C3-C4 -174°; C3-C4-C5-C6 -179°; C5-C6-C7-C8 -179°; C7-C8-C9-C10 1°	8.1
3	C1-O2-C3-C4 -174°; C3-C4-C5-C6 -180°; C5-C6-C7-C8 -179°; C7-C8-C9-C10 -180°	8.9
4	C1-O2-C3-C4 -2°; C3-C4-C5-C6 -29°; C5-C6-C7-C8 -180°; C7-C8-C9-C10 -1°	14.0
5	C1-O2-C3-C4 -2°; C3-C4-C5-C6 -30°; C5-C6-C7-C8 -180°; C7-C8-C9-C10 179°	15.2

### CO/C=C/C=C/C=C\C(C)=O

conformer	shape	ΔE (kJ/mol)
1	C1-O2-C3-C4 1°; C3-C4-C5-C6 -180°; C5-C6-C7-C8 180°; C7-C8-C9-C10 -179°	0.0
2	C1-O2-C3-C4 177°; C3-C4-C5-C6 180°; C5-C6-C7-C8 180°; C7-C8-C9-C10 -178°	9.0
3	C1-O2-C3-C4 -2°; C3-C4-C5-C6 -24°; C5-C6-C7-C8 -178°; C7-C8-C9-C10 -179°	13.8
4	C1-O2-C3-C4 179°; C3-C4-C5-C6 179°; C5-C6-C7-C8 180°; C7-C8-C9-C10 1°	16.7
5	C1-O2-C3-C4 174°; C3-C4-C5-C6 -18°; C5-C6-C7-C8 -178°; C7-C8-C9-C10 -179°	20.1

### CO/C=C/C=C\C=C/C(C)=O

conformer	shape	ΔE (kJ/mol)
1	C1-O2-C3-C4 0°; C3-C4-C5-C6 180°; C5-C6-C7-C8 180°; C7-C8-C9-C10 180°	0.0
2	C1-O2-C3-C4 0°; C3-C4-C5-C6 179°; C5-C6-C7-C8 -179°; C7-C8-C9-C10 0°	7.1
3	C1-O2-C3-C4 -177°; C3-C4-C5-C6 -180°; C5-C6-C7-C8 -180°; C7-C8-C9-C10 -179°	7.6
4	C1-O2-C3-C4 2°; C3-C4-C5-C6 40°; C5-C6-C7-C8 -170°; C7-C8-C9-C10 -177°	12.7
5	C1-O2-C3-C4 2°; C3-C4-C5-C6 175°; C5-C6-C7-C8 -47°; C7-C8-C9-C10 -39°	13.6

### CC(C)[C@H](Cl)CC[N+](=O)[O-]

conformer	shape	ΔE (kJ/mol)
1	C1-C2-C4-Cl5 -63°; C2-C4-C6-C7 -171°; C4-C6-C7-N8 65°; C6-C7-N8-O9 -158°	0.0
2	C1-C2-C4-Cl5 69°; C2-C4-C6-C7 -170°; C4-C6-C7-N8 67°; C6-C7-N8-O9 -163°	1.5
3	C1-C2-C4-Cl5 -63°; C2-C4-C6-C7 -172°; C4-C6-C7-N8 174°; C6-C7-N8-O9 89°	4.3
4	C1-C2-C4-Cl5 -58°; C2-C4-C6-C7 61°; C4-C6-C7-N8 -86°; C6-C7-N8-O9 -57°	6.3
5	C1-C2-C4-Cl5 175°; C2-C4-C6-C7 57°; C4-C6-C7-N8 -177°; C6-C7-N8-O9 -90°	6.3

### CSCC(=O)c1cccc(C(=O)O)c1

conformer	shape	ΔE (kJ/mol)
1	C1-S2-C3-C4 66°; S2-C3-C4-O5 -98°; C3-C4-C6-C7 177°; C9-C10-C11-O12 -179°; C10-C11-O13-H23 180°	0.0
2	C1-S2-C3-C4 66°; S2-C3-C4-O5 -98°; C3-C4-C6-C7 176°; C9-C10-C11-O12 1°; C10-C11-O13-H23 -180°	0.0
3	C1-S2-C3-C4 66°; S2-C3-C4-O5 -97°; C3-C4-C6-C7 -5°; C9-C10-C11-O12 -1°; C10-C11-O13-H23 180°	1.4
4	C1-S2-C3-C4 -67°; S2-C3-C4-O5 99°; C3-C4-C6-C7 1°; C9-C10-C11-O12 1°; C10-C11-O13-H23 -180°	1.4
5	C1-S2-C3-C4 66°; S2-C3-C4-O5 -98°; C3-C4-C6-C7 -6°; C9-C10-C11-O12 179°; C10-C11-O13-H23 180°	3.0